Distorted molecules: calculated forces (eV/Å, ±0.009) and positions (Å); atoms in the order of the SMILES, hydrogens last

N#CCC(=C=O)C1CC1:

Energy above the relaxed shape: 0.15 eV

atom Fx Fy Fz x y z
N1 -0.01 -0.02 0.00 0.57 -3.02 -0.86
C2 0.01 0.02 0.00 1.00 -1.95 -0.93
C3 -0.03 -0.01 0.02 1.53 -0.58 -1.02
C4 -0.02 -0.01 -0.07 0.50 0.45 -0.62
C5 0.01 -0.03 0.01 0.03 1.29 -1.52
O6 -0.01 0.02 -0.01 -0.39 2.03 -2.31
C7 -2.53 -1.01 -2.40 0.01 0.53 0.78
C8 -0.06 -0.02 -0.06 -1.01 -0.46 1.28
C9 -0.02 -0.04 -0.03 -1.39 0.98 1.07
H10 0.01 0.01 -0.03 1.88 -0.42 -2.04
H11 0.01 0.00 0.01 2.39 -0.52 -0.36
H12 2.62 1.06 2.53 0.70 0.81 1.45
H13 0.00 0.01 0.02 -1.38 -1.18 0.56
H14 0.01 0.00 0.01 -0.91 -0.82 2.29
H15 0.01 0.01 0.01 -1.55 1.60 1.94
H16 -0.01 0.00 0.00 -2.03 1.21 0.23

N/C=C/C=C/CCO:

Energy above the relaxed shape: 0.25 eV

atom Fx Fy Fz x y z
N1 -1.42 0.66 -0.81 -2.15 0.87 -3.27
C2 0.17 0.01 0.33 -1.06 0.59 -2.52
C3 0.10 0.36 2.84 -1.00 0.72 -1.20
C4 -1.45 0.42 -1.43 0.20 0.33 -0.39
C5 1.87 -0.61 0.16 0.28 0.45 0.93
C6 -1.92 -0.43 -0.08 1.52 -0.02 1.71
C7 1.50 1.18 0.64 1.14 -1.28 2.51
O8 -0.65 -1.09 -1.25 0.79 -2.33 1.70
H9 0.31 -0.36 0.03 -2.84 1.49 -2.85
H10 0.14 -0.10 -0.17 -1.98 1.16 -4.21
H11 0.58 -0.28 -0.44 -0.23 0.17 -3.04
H12 1.07 -0.56 -0.93 -1.86 1.15 -0.61
H13 0.17 -0.10 0.13 1.02 -0.06 -0.97
H14 -0.59 0.28 0.45 -0.53 0.86 1.49
H15 0.30 0.43 0.39 1.85 0.75 2.38
H16 0.41 0.05 -0.42 2.31 -0.29 1.03
H17 -0.40 0.22 0.47 0.35 -1.05 3.21
H18 -0.41 0.07 -0.10 2.03 -1.60 3.08
H19 0.22 -0.14 0.19 0.15 -2.01 1.06

C#C[C@H]1N[C@H]1CCO:

Energy above the relaxed shape: 0.28 eV

atom Fx Fy Fz x y z
C1 0.40 0.65 -2.75 0.97 -0.08 3.04
C2 -0.03 -0.23 1.35 1.17 0.20 1.87
C3 0.95 0.60 2.68 1.45 0.58 0.48
N4 0.30 -0.83 -1.19 1.32 -0.44 -0.50
C5 0.22 0.12 -2.00 0.39 0.72 -0.47
C6 -1.47 -0.54 1.95 -1.01 0.40 -0.24
C7 0.85 -0.42 -1.53 -1.68 -0.50 -1.24
O8 1.68 0.70 0.51 -1.17 -1.84 -1.19
H9 -0.18 -0.26 1.03 0.74 -0.36 4.01
H10 -0.11 -0.03 0.03 2.30 1.26 0.39
H11 -0.41 -0.13 0.22 2.04 -0.30 -1.22
H12 0.04 0.37 -0.24 0.57 1.44 -1.25
H13 -0.09 0.24 -0.50 -1.09 -0.09 0.76
H14 0.05 0.33 0.04 -1.61 1.30 -0.17
H15 -0.31 0.10 0.19 -2.74 -0.57 -1.09
H16 -0.21 -0.26 0.62 -1.51 -0.08 -2.27
H17 -1.68 -0.38 -0.40 -0.20 -1.73 -0.96